Computed forces (eV/Å, ±0.009) and positions (Å), a distorted molecule. Atoms in the order of the SMILES, hydrogens last

C=C/C=C(\C(=O)CC#N)c1ccc(OC)cc1

Energy above the relaxed shape: 2.995 eV

atom	Fx (eV/Å)	Fy (eV/Å)	Fz (eV/Å)	x (Å)	y (Å)	z (Å)
C1	-0.427	0.218	3.609	4.010	-2.722	0.369
C2	-2.072	1.007	-5.958	3.197	-2.053	-0.358
C3	5.508	-3.962	2.589	2.085	-1.196	0.048
C4	-6.037	4.384	-3.767	1.342	-0.486	-0.662
C5	6.834	-0.386	-5.009	1.268	-0.502	-2.128
O6	-6.849	0.393	3.973	2.479	-0.558	-2.884
C7	0.702	-0.037	4.499	-0.051	-0.559	-2.973
C8	-0.554	-0.507	-1.180	-0.931	-1.530	-2.282
N9	0.487	0.439	0.222	-1.697	-2.339	-1.954
C10	-0.052	-2.378	1.264	0.214	0.348	-0.072
C11	1.592	-1.907	0.139	-0.641	-0.172	0.925
C12	-0.670	1.095	-1.151	-1.583	0.581	1.582
C13	1.065	-2.261	1.532	-1.848	1.916	1.071
O14	-0.604	-0.508	1.173	-2.722	2.762	1.618
C15	-0.428	-1.658	-3.966	-3.516	2.197	2.701
C16	-1.014	-1.466	1.461	-1.020	2.404	0.087
C17	1.154	1.969	-2.405	-0.036	1.617	-0.424
H18	0.327	-0.143	0.900	3.859	-2.624	1.420
H19	1.896	-1.544	-1.105	4.712	-3.382	0.051
H20	-0.245	0.403	1.689	3.313	-2.187	-1.493
H21	-0.625	0.365	1.927	2.043	-1.169	1.085
H22	0.420	-0.861	-2.325	0.228	-0.812	-3.923
H23	-0.149	0.797	-0.100	-0.568	0.375	-2.933
H24	-0.542	1.391	-0.093	-0.438	-1.249	1.207
H25	-0.252	0.292	0.096	-2.135	0.085	2.362
H26	1.758	-0.527	1.724	-3.008	1.887	3.538
H27	-2.049	1.932	0.876	-4.128	2.979	2.910
H28	0.488	1.093	0.507	-4.093	1.309	2.292
H29	0.017	2.355	-1.136	-1.172	3.400	-0.083
H30	0.320	0.013	0.015	0.554	2.075	-1.209